**Computed geometry and vibrations (isolated molecules, Å, at the energy minimum)**

CN[C@@]1(P(C)C)CS[C@H](C#Cc2ccncn2)CC[C@@H]1C(F)F, C16H22F2N3PS

45
CN[C@@]1(P(C)C)CS[C@H](C#Cc2ccncn2)CC[C@@H]1C(F)F
H 0.46 0.61 2.80
H -4.16 -3.62 0.06
F 2.88 0.80 -3.32
H -2.74 0.53 -2.46
C -2.17 -0.76 -0.91
C -3.52 -4.49 1.93
P 2.25 0.65 1.09
H 2.31 -1.61 1.82
H 2.49 3.05 -0.04
H -4.27 -5.27 1.95
H 2.16 -1.58 0.07
H 2.09 0.63 3.49
C -0.37 1.40 0.29
S -1.64 1.89 -0.92
C 0.64 -0.19 -1.99
C 1.10 1.57 -0.11
C 0.77 4.03 -0.48
C -1.87 0.33 -1.84
H -0.92 -0.96 -3.26
C 1.32 1.13 -1.59
C -2.46 -2.62 0.93
H 0.69 3.93 -1.57
H -0.55 2.03 1.16
F 3.44 2.22 -1.78
C 1.46 1.04 2.70
H 0.91 1.93 -2.22
C -3.46 -3.59 0.88
C -0.68 -0.02 -2.74
N -2.66 -4.46 2.95
C -1.74 -3.49 2.90
H 0.72 -1.33 1.10
N 1.51 2.95 0.17
H 1.41 2.12 2.82
H -1.04 -3.45 3.72
C 1.79 -1.13 0.99
H -0.23 4.11 -0.07
H -0.60 0.37 0.58
H 1.31 -0.76 -2.63
H -0.58 0.76 -3.50
H 3.35 0.26 -1.47
H 1.29 4.96 -0.26
C -2.31 -1.63 -0.09
N -1.59 -2.57 1.95
H 0.46 -0.82 -1.11
C 2.79 1.04 -1.98

Harmonic vibrations (cm^-1): 18, 24, 32, 65, 71, 74, 90, 99, 108, 130, 147, 174, 180, 206, 219, 232, 233, 258, 264, 275, 286, 294, 309, 319, 338, 351, 366, 374, 384, 401, 412, 469, 489, 507, 530, 543, 566, 589, 607, 677, 684, 696, 722, 727, 743, 756, 777, 790, 834, 846, 857, 872, 888, 912, 920, 936, 970, 982, 984, 1001, 1013, 1021, 1045, 1070, 1092, 1092, 1101, 1118, 1126, 1149, 1151, 1164, 1184, 1200, 1206, 1212, 1237, 1258, 1280, 1286, 1299, 1312, 1316, 1322, 1330, 1336, 1344, 1378, 1389, 1402, 1420, 1437, 1450, 1466, 1470, 1478, 1482, 1484, 1487, 1497, 1501, 1506, 1509, 1532, 1585, 1621, 2293, 3001, 3021, 3033, 3035, 3045, 3067, 3068, 3072, 3082, 3090, 3095, 3102, 3116, 3120, 3120, 3126, 3129, 3143, 3182, 3191, 3222, 3565
Zero-point energy: 956 kJ/mol
Entropy at 298.15 K (vibrations below 60 cm^-1 counted as 60): 675.0 J/(mol K)
Rotational constants (GHz): 0.364, 0.134, 0.123

CN[C@@]1(P(C)C)CS[C@H](C#Cc2ccncn2)CC[C@H]1C(F)F, C16H22F2N3PS

45
CN[C@@]1(P(C)C)CS[C@H](C#Cc2ccncn2)CC[C@H]1C(F)F
C -3.48 -0.55 -0.86
C 0.50 2.31 -0.37
N 4.91 2.24 2.69
H -0.91 0.58 1.12
H 5.25 4.22 2.20
P -0.32 -2.61 0.67
H 1.97 -2.18 -0.16
C 4.59 3.37 2.05
H 0.67 -1.17 -1.89
H -3.32 -0.05 -1.81
H 1.78 -3.77 0.59
C 1.50 2.34 0.30
S -0.55 0.79 -2.35
F -4.42 0.16 -0.17
C -1.93 1.92 -0.20
H -2.60 -1.35 0.82
C -1.72 -2.15 -3.03
H -2.55 -1.45 -3.16
H 4.34 0.29 2.99
H -1.97 -3.07 -3.55
C -0.74 2.13 -1.13
C 1.30 -3.04 -0.06
H -1.97 2.78 0.48
C -1.89 0.65 0.66
C 3.47 3.48 1.24
C 4.09 1.22 2.49
H 3.22 4.40 0.73
H -0.84 -1.73 -3.51
H -0.57 -1.07 2.56
N 2.99 1.19 1.73
H 1.14 -3.50 -1.04
H -2.84 1.96 -0.80
C 0.27 -1.49 2.01
H 0.93 -0.69 1.67
H -0.91 3.01 -1.75
C -1.06 -1.47 -0.67
H 0.63 -0.11 -0.50
H -2.60 0.80 1.47
H -2.16 -3.08 -1.27
F -4.06 -1.76 -1.11
C -2.24 -0.70 0.00
H 0.83 -2.12 2.70
N -1.42 -2.50 -1.65
C 2.68 2.34 1.11
C 0.01 -0.57 -1.27

Harmonic vibrations (cm^-1): 8, 24, 32, 70, 78, 85, 102, 111, 122, 153, 165, 167, 191, 212, 220, 221, 235, 258, 264, 274, 288, 294, 306, 323, 332, 342, 364, 373, 376, 401, 415, 444, 494, 501, 527, 565, 569, 585, 620, 685, 687, 700, 709, 724, 736, 759, 785, 790, 829, 846, 856, 861, 877, 903, 917, 929, 966, 974, 982, 986, 1002, 1018, 1021, 1056, 1091, 1092, 1102, 1112, 1138, 1146, 1166, 1171, 1184, 1200, 1202, 1222, 1248, 1264, 1279, 1292, 1305, 1312, 1322, 1328, 1335, 1338, 1351, 1388, 1400, 1414, 1420, 1440, 1453, 1470, 1471, 1478, 1483, 1486, 1495, 1497, 1498, 1504, 1510, 1528, 1586, 1622, 2294, 2996, 3018, 3020, 3030, 3040, 3065, 3069, 3073, 3086, 3101, 3105, 3113, 3118, 3120, 3126, 3128, 3129, 3137, 3182, 3192, 3222, 3564
Zero-point energy: 957 kJ/mol
Entropy at 298.15 K (vibrations below 60 cm^-1 counted as 60): 668.1 J/(mol K)
Rotational constants (GHz): 0.377, 0.135, 0.119

CN[C@@]1(P(C)C)N[C@@H](C(F)(F)F)CCCO1, C9H18F3N2OP

34
CN[C@@]1(P(C)C)N[C@@H](C(F)(F)F)CCCO1
C 0.34 -1.62 1.10
H -0.98 3.08 -1.19
N -0.51 -0.46 0.95
C -1.49 2.14 -1.43
N -1.44 1.15 -0.36
H 1.13 3.12 -1.36
F -0.79 -2.24 3.09
P 1.39 1.32 0.34
H -1.03 1.71 -2.32
F 1.21 -3.00 2.81
C -0.04 -2.64 -1.20
H 1.85 1.63 -2.01
C -0.16 -2.83 0.31
H 0.40 -3.72 0.60
F 0.91 -0.93 3.29
O 0.16 -0.22 -1.36
H -1.67 -1.19 -1.38
H 1.35 -1.36 0.80
C 0.42 -1.95 2.58
H 2.81 2.72 -1.01
H -0.53 -3.47 -1.70
H 1.47 3.25 1.80
H 1.01 -2.65 -1.49
H -0.65 -1.35 -2.81
C 1.81 2.30 -1.15
C -0.20 0.43 -0.16
H -2.53 2.36 -1.66
H -1.74 1.55 0.52
H -0.07 3.23 0.94
H -1.21 -3.00 0.58
H -1.48 -0.73 0.88
C 0.67 2.61 1.44
C -0.64 -1.34 -1.73
H 0.22 2.12 2.30

Harmonic vibrations (cm^-1): 57, 59, 64, 89, 121, 133, 147, 162, 174, 188, 221, 227, 248, 252, 266, 284, 297, 328, 345, 358, 393, 414, 464, 496, 515, 567, 588, 601, 668, 691, 737, 744, 762, 776, 822, 849, 873, 879, 886, 912, 938, 960, 966, 1010, 1029, 1071, 1092, 1121, 1143, 1157, 1172, 1187, 1191, 1205, 1222, 1263, 1281, 1300, 1308, 1312, 1324, 1341, 1386, 1394, 1403, 1426, 1452, 1469, 1471, 1472, 1478, 1480, 1486, 1488, 1508, 1512, 1517, 1535, 3021, 3028, 3030, 3037, 3042, 3046, 3083, 3084, 3095, 3098, 3101, 3115, 3128, 3129, 3141, 3147, 3510, 3546
Zero-point energy: 736 kJ/mol
Entropy at 298.15 K (vibrations below 60 cm^-1 counted as 60): 556.3 J/(mol K)
Rotational constants (GHz): 0.680, 0.365, 0.296

CN[C@@]1(P(C)C)N[C@H](C(F)(F)F)CCCO1, C9H18F3N2OP

34
CN[C@@]1(P(C)C)N[C@H](C(F)(F)F)CCCO1
F -0.90 -3.86 -0.80
O 1.35 0.83 0.70
C -1.47 2.07 1.64
C -1.28 -2.59 -0.61
H 1.14 2.56 -2.14
C 1.50 -1.37 1.78
H -0.20 -2.70 1.79
C -0.13 -1.73 -0.14
C 0.25 0.72 -0.20
C 1.62 1.58 -2.05
F -2.29 -2.61 0.27
N -0.64 -0.38 0.07
H -2.23 1.29 1.58
H 1.99 1.28 -3.03
H -2.75 2.93 -0.92
H 1.10 -3.23 0.75
C -2.01 2.16 -1.11
H -1.06 -0.28 0.98
H -2.47 1.18 -1.01
H 0.98 -0.81 2.56
H -0.03 0.37 -2.16
H 2.29 -1.94 2.28
H 3.07 0.04 1.34
H -1.67 2.29 -2.14
C 2.16 -0.33 0.87
P -0.61 2.39 0.05
F -1.78 -2.15 -1.77
H 2.48 1.69 -1.39
H -0.73 1.81 2.40
H 2.43 -0.75 -0.10
C 0.55 -2.35 1.08
H -1.96 2.99 1.96
N 0.76 0.53 -1.54
H 0.56 -1.68 -0.97

Harmonic vibrations (cm^-1): 44, 60, 63, 86, 95, 109, 127, 165, 188, 192, 200, 224, 235, 245, 260, 299, 305, 318, 323, 385, 392, 415, 451, 498, 513, 562, 575, 608, 678, 690, 728, 731, 746, 773, 793, 827, 872, 877, 900, 910, 949, 962, 980, 1008, 1049, 1071, 1105, 1119, 1127, 1161, 1172, 1178, 1195, 1211, 1213, 1250, 1283, 1305, 1308, 1310, 1323, 1359, 1369, 1387, 1406, 1430, 1456, 1464, 1469, 1472, 1482, 1486, 1487, 1504, 1506, 1510, 1520, 1528, 3013, 3024, 3028, 3036, 3041, 3051, 3081, 3098, 3100, 3107, 3110, 3114, 3116, 3123, 3127, 3142, 3540, 3569
Zero-point energy: 736 kJ/mol
Entropy at 298.15 K (vibrations below 60 cm^-1 counted as 60): 562.4 J/(mol K)
Rotational constants (GHz): 0.638, 0.360, 0.316

CN[C@@]1(S(=O)(=O)[C@@H]2CC[C@@H]3CCCC[C@H]32)CCN1C(=O)O, C14H24N2O4S

45
CN[C@@]1(S(=O)(=O)[C@@H]2CC[C@@H]3CCCC[C@H]32)CCN1C(=O)O
C 0.64 -1.26 -0.31
H 0.19 -2.89 2.68
O -2.66 4.85 0.21
H 0.13 -0.59 1.69
C 0.13 -2.76 1.60
H -0.13 -3.80 -1.02
H 0.40 -4.85 1.16
H -2.19 0.01 0.09
H -3.82 1.83 -0.16
C 0.69 -1.38 1.20
H 1.48 0.15 -3.15
S -0.08 1.21 -1.36
H 0.62 3.05 2.89
O 0.58 2.40 -1.86
C 0.86 -3.90 0.90
H -0.93 3.56 2.23
H -0.18 3.90 -1.21
C 1.46 -2.37 -0.97
H 1.47 -4.53 -1.09
C -1.78 4.13 -0.20
H 1.72 -1.29 1.54
C -2.00 0.86 0.72
H -0.75 1.96 2.96
H 1.88 0.55 -0.31
H -0.40 -1.40 -0.65
N 0.19 2.13 1.08
H 2.48 -2.31 -0.56
C -0.26 2.71 2.35
O -1.08 0.57 -2.17
C 1.51 -1.92 -2.42
C 0.89 -3.73 -0.62
C -0.87 1.76 0.19
H -0.93 -2.79 1.33
H -1.87 0.55 1.75
C 1.18 0.02 -0.96
C -2.97 2.04 0.49
C 1.83 -0.43 -2.30
H 1.89 -3.94 1.26
H 2.91 -0.27 -2.23
H 0.81 2.78 0.62
H 0.53 -2.06 -2.88
H 2.25 -2.46 -3.02
N -1.89 2.76 -0.19
H -3.31 2.55 1.39
O -0.63 4.60 -0.70

Harmonic vibrations (cm^-1): 33, 35, 65, 71, 95, 99, 120, 132, 163, 168, 183, 192, 208, 229, 243, 260, 284, 306, 316, 327, 341, 373, 388, 415, 447, 472, 482, 494, 530, 567, 588, 603, 632, 671, 732, 742, 768, 779, 799, 803, 825, 854, 868, 874, 883, 899, 928, 942, 958, 971, 977, 993, 1022, 1063, 1069, 1075, 1085, 1086, 1098, 1113, 1116, 1130, 1145, 1155, 1162, 1165, 1183, 1186, 1206, 1217, 1232, 1237, 1255, 1263, 1272, 1284, 1287, 1299, 1318, 1324, 1325, 1331, 1340, 1349, 1354, 1359, 1376, 1379, 1385, 1404, 1413, 1428, 1463, 1481, 1490, 1492, 1494, 1497, 1505, 1507, 1508, 1512, 1529, 1535, 1817, 2974, 3007, 3014, 3018, 3023, 3023, 3028, 3047, 3070, 3071, 3074, 3077, 3082, 3098, 3105, 3106, 3107, 3114, 3125, 3134, 3146, 3177, 3512, 3531
Zero-point energy: 1017 kJ/mol
Entropy at 298.15 K (vibrations below 60 cm^-1 counted as 60): 605.0 J/(mol K)
Rotational constants (GHz): 0.590, 0.197, 0.171

CN[C@@]1(S(=O)(=O)[C@@H]2CC[C@H]3CCCC[C@H]32)CCN1C(=O)O, C14H24N2O4S

45
CN[C@@]1(S(=O)(=O)[C@@H]2CC[C@H]3CCCC[C@H]32)CCN1C(=O)O
C 1.71 -1.12 1.76
C 1.68 0.56 -1.19
H -1.32 -3.19 -0.36
H 3.19 0.23 2.66
C 3.22 2.40 -0.50
H -3.04 -3.03 -0.77
H 1.43 2.64 -1.66
C -2.08 -2.53 -0.76
H 1.15 1.44 2.11
H 1.79 3.30 0.80
H -3.39 0.30 0.51
H 0.71 -1.55 -0.15
C 2.70 0.05 1.70
H -2.49 -1.77 -2.82
H -4.11 -2.49 1.14
H 0.99 0.20 -1.96
H -1.87 1.75 -3.26
O -2.18 1.65 -1.00
H -5.11 -1.08 1.46
C 0.95 0.61 0.15
H -3.59 -1.31 2.35
C 2.53 2.50 0.86
O -1.31 0.20 2.08
C -1.71 -1.79 -2.07
H 3.48 -0.14 0.96
C -2.15 -1.15 -0.07
O -1.71 0.82 -3.05
H 2.74 1.87 -2.54
C -4.09 -1.43 1.38
H -0.76 -2.07 -2.52
H 0.03 1.19 0.04
C 1.81 1.22 1.27
S -0.97 -1.00 1.36
C -1.88 0.72 -1.71
H 1.23 -1.15 2.74
H 3.24 2.79 1.63
H 3.65 3.36 -0.77
N -1.63 -0.54 -1.29
C 0.66 -0.82 0.66
H 2.50 -0.16 -1.14
N -3.45 -0.69 0.29
H 4.06 1.69 -0.44
C 2.25 1.92 -1.57
O -1.03 -2.27 2.05
H 2.18 -2.10 1.61

Harmonic vibrations (cm^-1): 31, 49, 53, 71, 89, 95, 120, 136, 142, 151, 180, 195, 206, 213, 228, 243, 267, 289, 296, 317, 327, 368, 373, 417, 451, 455, 474, 526, 541, 550, 558, 614, 630, 648, 666, 723, 772, 788, 792, 801, 810, 825, 867, 872, 880, 904, 921, 933, 949, 970, 980, 998, 1023, 1045, 1061, 1066, 1068, 1083, 1096, 1119, 1123, 1138, 1158, 1162, 1164, 1175, 1183, 1196, 1202, 1202, 1227, 1229, 1254, 1261, 1264, 1276, 1294, 1295, 1312, 1316, 1322, 1331, 1345, 1348, 1356, 1364, 1374, 1383, 1390, 1400, 1416, 1462, 1468, 1487, 1488, 1492, 1495, 1498, 1499, 1501, 1507, 1517, 1528, 1538, 1797, 3009, 3016, 3020, 3025, 3036, 3037, 3051, 3058, 3060, 3067, 3067, 3073, 3075, 3079, 3085, 3102, 3110, 3113, 3126, 3129, 3137, 3178, 3511, 3804
Zero-point energy: 1017 kJ/mol
Entropy at 298.15 K (vibrations below 60 cm^-1 counted as 60): 612.1 J/(mol K)
Rotational constants (GHz): 0.446, 0.260, 0.202